Distorted molecules, calculated positions (Å) and forces (eV/Å, ±0.009). Atoms in the order of the SMILES, hydrogens last

**C/N=C(\Br)CCF**

Energy above the relaxed shape: 0.258 eV

14
positions, forces
C -0.165 -1.973 -1.612 -0.688 -0.680 -0.143
N -0.481 -0.657 -1.125 -0.312 -1.234 -3.896
C -0.290 -0.323 -0.004 0.137 2.342 5.260
Br 0.387 -1.533 1.450 0.039 -0.102 -0.237
C -0.589 1.050 0.616 -0.179 0.364 -2.195
C 0.653 1.753 1.092 -0.028 -0.330 0.899
F 1.510 1.936 0.043 0.415 -0.011 -0.329
H -0.316 -1.993 -2.690 -0.017 -0.137 0.142
H 0.855 -2.255 -1.376 0.175 0.074 0.066
H -0.837 -2.703 -1.110 0.379 0.353 -0.438
H -1.043 1.659 -0.241 0.541 -0.744 1.172
H -1.307 1.002 1.420 -0.179 -0.323 0.218
H 1.163 1.197 1.900 -0.121 0.066 -0.538
H 0.401 2.722 1.496 -0.163 0.362 0.017

**O=CC(=O)/C=C/[C@@H](O)c1ccc(F)cc1**

Energy above the relaxed shape: 2.335 eV

24
positions, forces
O -0.114 -3.692 3.323 -2.916 -2.814 -1.468
C 0.683 -2.904 3.621 2.668 2.222 1.911
C 1.191 -1.811 2.739 -1.354 0.694 -2.262
O 1.923 -0.950 3.133 1.145 0.562 1.232
C 0.602 -1.757 1.380 2.133 2.161 -1.363
C 1.026 -0.855 0.428 1.902 1.352 4.431
C 0.637 -0.760 -0.956 -4.758 0.844 0.281
O -0.242 -1.863 -1.265 3.611 -0.783 7.213
C -0.125 0.616 -1.209 0.649 -2.169 0.924
C 0.466 1.588 -1.975 -0.055 -3.644 1.661
C -0.175 2.741 -2.112 5.427 5.075 -5.799
C -1.325 2.983 -1.661 -7.067 -0.355 5.450
F -1.944 4.184 -1.722 0.394 -0.464 -0.469
C -1.940 2.007 -0.742 -1.719 3.621 -1.134
C -1.368 0.830 -0.545 2.460 -0.849 -1.041
H 1.092 -2.853 4.626 0.382 0.040 0.595
H -0.004 -2.521 1.078 -1.645 -1.892 -0.611
H 1.757 0.028 0.859 -1.734 -2.314 -1.312
H 1.433 -0.784 -1.577 2.831 -0.030 -1.978
H -0.594 -1.737 -2.035 -3.123 1.224 -6.979
H 1.400 1.357 -2.362 1.526 0.070 -0.896
H 0.294 3.586 -2.776 -0.738 -1.599 1.333
H -2.865 2.299 -0.219 0.515 -0.137 -0.448
H -1.740 0.097 0.106 -0.533 -0.818 0.726